**Computed bond strengths of C=CC1CC1[N+](=O)[O-] (isolated molecules, 298.15 K, ±0.5 kcal/mol)**

| bond | radicals formed | bond dissociation enthalpy (kcal/mol) |
| --- | --- | --- |
| C-C | [CH]=C + O=[N+]([O-])C1[CH]C1 | 110.5 |
| C-H | [CH]=CC1CC1[N+](=O)[O-] + [H] | 112.3 |
| C-H | C=[C]C1CC1[N+](=O)[O-] + [H] | 107.7 |
| C-H | C=C[C]1CC1[N+](=O)[O-] + [H] | 96.6 |
| C-H | C=CC1[CH]C1[N+](=O)[O-] + [H] | 109.8 |
| C-H | C=CC1C[C]1[N+](=O)[O-] + [H] | 110.9 |
| C-N | C=CC1[CH]C1 + O=[N+][O-] | 70.2 |